Calculated forces (±0.009 eV/Å), one bond to hydrogen stretched or pressed. Atoms in the order of the SMILES, hydrogens last

molecule	bond	relaxed length (Å)	length (Å)	force on H, away from its neighbour (eV/Å)	energy above the relaxed shape (eV)
OCC[C@@H](O)[C@@H](O)[C@@H]1CO1	O1–H11	0.959	1.151	-5.268	0.631